Bond dissociation enthalpies of CC#CCC(=O)C(O)O, computed (gas phase, 298.15 K, ±2 kJ/mol)

bond: radicals formed; bond dissociation enthalpy (kJ/mol)
C-C: [CH2]C#CC + O=[C]C(O)O; 313.2
C-H: CC#CCC(=O)[C](O)O + [H]; 328.6
C-O: CC#CCC(=O)[CH]O + [OH]; 338.3
C-H: CC#C[CH]C(=O)C(O)O + [H]; 349.2
C-C: CC#CC[C]=O + O[CH]O; 350.4
C-H: [CH2]C#CCC(=O)C(O)O + [H]; 382.0
O-H: CC#CCC(=O)C([O])O + [H]; 432.5
C-C: [C]#CC + [CH2]C(=O)C(O)O; 489.1
C-C: [CH3] + [C]#CCC(=O)C(O)O; 529.0